**Conformers (computed, gas phase, atoms numbered as in the SMILES, hydrogens last, from a machine-learned potential, ±0.1 kcal/mol)**

CNCN(c1cc[nH]c1)[C@@H]1CCC[C@H]1NCc1ccccc1

conformer	shape	relative energy (kcal/mol)
1	C1-N2-C3-N4 -58°; N2-C3-N4-C5 158°; C3-N4-C5-C6 65°; C3-N4-C10-C11 -167°; C13-C14-N15-C16 -62°; hydrogen bond N2-H···N15 2.25 Å	0.00
2	C1-N2-C3-N4 -176°; N2-C3-N4-C5 63°; C3-N4-C5-C6 37°; C3-N4-C10-C11 62°; C13-C14-N15-C16 -172°	0.10
3	C1-N2-C3-N4 61°; N2-C3-N4-C5 69°; C3-N4-C5-C6 66°; C3-N4-C10-C11 -170°; C13-C14-N15-C16 -76°	0.75
4	C1-N2-C3-N4 -180°; N2-C3-N4-C5 -159°; C3-N4-C5-C6 129°; C3-N4-C10-C11 -157°; C13-C14-N15-C16 -70°	0.87
5	C1-N2-C3-N4 -161°; N2-C3-N4-C5 -65°; C3-N4-C5-C6 -166°; C3-N4-C10-C11 78°; C13-C14-N15-C16 -59°; hydrogen bond N2-H···N15 2.14 Å	1.25

CNCN(c1ccccc1)c1c(C#N)cc(NN)c(NO)c1C=O

conformer	shape	relative energy (kcal/mol)
1	C1-N2-C3-N4 88°; N2-C3-N4-C5 82°; C3-N4-C5-C6 -16°; C3-N4-C11-C12 -68°; C15-C16-N17-N18 16°; hydrogen bond N17-H···O21 2.00 Å; hydrogen bond N20-H···O24 1.81 Å	0.00
2	C1-N2-C3-N4 173°; N2-C3-N4-C5 -81°; C3-N4-C5-C6 13°; C3-N4-C11-C12 71°; C15-C16-N17-N18 -16°; hydrogen bond N17-H···O21 2.00 Å; hydrogen bond N20-H···O24 1.80 Å	0.14
3	C1-N2-C3-N4 -174°; N2-C3-N4-C5 63°; C3-N4-C5-C6 10°; C3-N4-C11-C12 65°; C15-C16-N17-N18 -1°; hydrogen bond O21-H···O24 1.72 Å	1.41
4	C1-N2-C3-N4 -178°; N2-C3-N4-C5 86°; C3-N4-C5-C6 -4°; C3-N4-C11-C12 93°; C15-C16-N17-N18 15°; hydrogen bond N20-H···O24 1.94 Å	2.15
5	C1-N2-C3-N4 -81°; N2-C3-N4-C5 107°; C3-N4-C5-C6 168°; C3-N4-C11-C12 95°; C15-C16-N17-N18 -15°; hydrogen bond N17-H···O21 2.00 Å; hydrogen bond N20-H···O24 1.87 Å	3.17

CNCN(c1cn(CCO)nn1)[C@@]12CCN[C@@H]1CNC2

conformer	shape	relative energy (kcal/mol)
1	C1-N2-C3-N4 -72°; N2-C3-N4-C5 103°; C3-N4-C5-C6 -175°; C6-N7-C8-C9 145°; N7-C8-C9-O10 71°; hydrogen bond O10-H···N11 2.05 Å	0.00
2	C1-N2-C3-N4 173°; N2-C3-N4-C5 -73°; C3-N4-C5-C6 -4°; C6-N7-C8-C9 -155°; N7-C8-C9-O10 -71°; hydrogen bond N2-H···N16 2.26 Å; hydrogen bond O10-H···N11 2.07 Å	0.39
3	C1-N2-C3-N4 178°; N2-C3-N4-C5 -151°; C3-N4-C5-C6 141°; C6-N7-C8-C9 78°; N7-C8-C9-O10 -64°; hydrogen bond O10-H···N16 2.21 Å	2.11
4	C1-N2-C3-N4 -70°; N2-C3-N4-C5 86°; C3-N4-C5-C6 57°; C6-N7-C8-C9 117°; N7-C8-C9-O10 -60°; hydrogen bond N2-H···N16 2.28 Å	3.67
5	C1-N2-C3-N4 178°; N2-C3-N4-C5 -147°; C3-N4-C5-C6 126°; C6-N7-C8-C9 -104°; N7-C8-C9-O10 62°	4.15